# Computed enthalpies of isomers (isolated molecules, 298.15 K)

## C13H13NO3 (±1.1 kJ/mol)

isomer                                         enthalpy above the lowest of these (kJ/mol)
O=[N+]([O-])c1ccc([C@@H]2CCC=C2[C@H]2CO2)cc1   3.4
O=[N+]([O-])c1ccc([C@@H]2CCC=C2[C@@H]2CO2)cc1  0.0

## C14H19NO2S (±1.2 kJ/mol)

isomer                                    enthalpy above the lowest of these (kJ/mol)
CSCC[C@@H]1CO[C@@]2(NCc3ccccc3)O[C@@H]12  2.9
CSCC[C@@H]1CO[C@]2(NCc3ccccc3)O[C@H]12    0.0

## C4H8FNO2S (±0.8 kJ/mol)

isomer              enthalpy above the lowest of these (kJ/mol)
CS(=O)(=O)C/C=N\CF  17.8
CS(=O)(=O)C/C=N/CF  0.0

## C11H13N (±0.9 kJ/mol)

isomer                       enthalpy above the lowest of these (kJ/mol)
C=CC[C@@H]1N[C@H]1c1ccccc1   1.0
C=CC[C@@H]1N[C@@H]1c1ccccc1  0.0

## C11H13F (±0.9 kJ/mol)

isomer               enthalpy above the lowest of these (kJ/mol)
C/C(=C\CF)Cc1ccccc1  0.7
C/C(=C/CF)Cc1ccccc1  0.0

## C9H15OP (±0.9 kJ/mol)

isomer                enthalpy above the lowest of these (kJ/mol)
CO/C=C/C=C\C=C/P(C)C  10.2
CO/C=C/C=C\C=C\P(C)C  4.7
CO/C=C/C=C/C=C\P(C)C  3.4
CO/C=C/C=C/C=C/P(C)C  0.0

## C7H10F2O (±0.8 kJ/mol)

isomer               enthalpy above the lowest of these (kJ/mol)
CO/C=C(\C(F)F)C1CC1  0.7
CO/C=C(/C(F)F)C1CC1  0.0

## C14H12N4O3 (±4 kJ/mol)

isomer                                  enthalpy above the lowest of these (kJ/mol)
C#Cc1nc(NC(=O)c2ccnnc2)c(OC)cc1OC       363.0
O=C(Oc1cccc2c1CCC2)/C(=N\O)c1ccnnn1     341.5
CC(=O)c1nc(C#N)ccc1[C@@H](O)COc1ccnnc1  207.8
COC(=O)c1cnc2cccc(OCc3nc[nH]n3)c2c1     38.4
COC(=O)c1nc2ccccc2n1COc1ncccn1          0.0